Reaction enthalpies from bond strengths (calculated, gas phase, 298.15 K, bond dissociation enthalpies in kJ/mol, machine-learned potential, ±2 kJ/mol)

CC(=O)OCC(C)(C)C + hydrogen bromide, Br -> CC(=O)OCBr + isobutane, CC(C)C
Broken: C-C in CC(=O)OCC(C)(C)C 366.0, Br-H in hydrogen bromide, Br 364.7
Formed: C-Br in CC(=O)OCBr 276.8, C-H in isobutane, CC(C)C 404.9
ΔH = 730.7 - 681.7 = 49.0 kJ/mol